**Calculated heats of reaction (isolated molecules, 298.15 K, ±0.7 kcal/mol)**

reaction	heat of reaction (kcal/mol)
C#CCC1C(=O)NC(=O)C1Br + Cl ⇌ C#CCC1C(=O)NC(=O)C1Cl + Br	2.0
C#CCC1C(=O)NC(=O)C1Br ⇌ C#CCC1=CC(=O)NC1=O + Br	11.8